Geometry and vibrations of OB(O)CC(O)(O)O, C2H7BO5, computed (isolated molecules, Å, at the energy minimum):

15
OB(O)CC(O)(O)O
O 0.0256 2.7236 0.4723
B 0.1194 1.3799 0.6612
O 0.9584 0.9053 1.6234
C -0.7470 0.4315 -0.2640
C -0.1851 -0.9624 -0.4671
O 1.0231 -0.9574 -1.1874
O -1.0302 -1.8045 -1.1838
O -0.0122 -1.5331 0.7993
H 0.5561 3.2074 1.1095
H 0.8680 -0.0513 1.7120
H -0.8965 0.8867 -1.2421
H -1.7363 0.3162 0.1843
H 1.6295 -0.3423 -0.7661
H -0.7746 -1.7394 -2.1072
H 0.2018 -2.4604 0.6556

Frequencies (harmonic, cm-1): 67, 87, 181, 185, 293, 319, 333, 375, 401, 462, 505, 539, 574, 619, 646, 761, 803, 849, 869, 1010, 1034, 1065, 1118, 1151, 1191, 1238, 1312, 1378, 1393, 1427, 1461, 1474, 3059, 3117, 3752, 3811, 3826, 3844, 3852
Zero-point energy: 301 kJ/mol
Entropy at 298.15 K (vibrations below 60 cm^-1 counted as 60): 384.6 J/(mol K)
Rotational constants (GHz): 3.749, 1.304, 1.184